Enthalpies of homolysis, computed (isolated molecules, 298.15 K, some bonds left out, from a machine-learned potential, ±0.5 kcal/mol)

CC(=O)OCC(CCCc1ccccc1)C(C)C:

bond: radicals formed; enthalpy of homolysis (kcal/mol)
C-H: CC(=O)OCC(CCCc1cc[c]cc1)C(C)C + [H]; 112.8
C-H: CC(=O)OCC(CCCc1[c]cccc1)C(C)C + [H]; 112.4
C-H: CC(=O)OCC(CCCc1c[c]ccc1)C(C)C + [H]; 112.4
C-C: [CH2]CCC(COC(C)=O)C(C)C + [c]1ccccc1; 104.3
C-O: C[C]=O + CC(C)C(C[O])CCCc1ccccc1; 101.4
C-H: [CH2]C(C)C(CCCc1ccccc1)COC(C)=O + [H]; 100.9
C-H: [CH2]C(=O)OCC(CCCc1ccccc1)C(C)C + [H]; 99.1
C-H: CC(=O)OCC([CH]CCc1ccccc1)C(C)C + [H]; 98.8
C-H: CC(=O)OCC(C[CH]Cc1ccccc1)C(C)C + [H]; 98.6
C-H: CC(=O)OC[C](CCCc1ccccc1)C(C)C + [H]; 96.7
C-H: CC(=O)O[CH]C(CCCc1ccccc1)C(C)C + [H]; 96.6
C-H: C[C](C)C(CCCc1ccccc1)COC(C)=O + [H]; 95.6
C-C: [CH3] + CC(C)C(CCCc1ccccc1)CO[C]=O; 95.3
C-C: [CH2]C(COC(C)=O)C(C)C + [CH2]Cc1ccccc1; 90.5
C-H: CC(=O)OCC(CC[CH]c1ccccc1)C(C)C + [H]; 90.0
C-O: CC([O])=O + [CH2]C(CCCc1ccccc1)C(C)C; 89.8
C-C: CC(=O)OC[CH]C(C)C + [CH2]CCc1ccccc1; 88.6
C-C: C[CH]C(CCCc1ccccc1)COC(C)=O + [CH3]; 87.8
C-C: [CH2]OC(C)=O + CC(C)[CH]CCCc1ccccc1; 87.5
C-C: CC(=O)OC[CH]CCCc1ccccc1 + C[CH]C; 84.6
C-C: [CH2]CC(COC(C)=O)C(C)C + [CH2]c1ccccc1; 78.1

C1CCC2SOCC2C1:

C-H: [CH]1CCC2COSC2C1 + [H]; 99.8
C-H: [CH]1CCC2SOCC2C1 + [H]; 99.3
C-H: [CH]1CCCC2SOCC12 + [H]; 98.7
C-H: [CH]1CCCC2COSC12 + [H]; 96.7
C-H: C1CCC2SOC[C]2C1 + [H]; 96.4
C-H: [CH]1OSC2CCCCC12 + [H]; 95.4
C-H: C1CCC2COS[C]2C1 + [H]; 89.1

CC(C)C1CC(S)OC1=O:

C-H: [CH2]C(C)C1CC(S)OC1=O + [H]; 101.3
C-H: CC(C)C1[CH]C(S)OC1=O + [H]; 98.4
C-H: C[C](C)C1CC(S)OC1=O + [H]; 97.0
C-H: CC(C)C1C[C](S)OC1=O + [H]; 94.0
C-H: CC(C)[C]1CC(S)OC1=O + [H]; 91.6
S-H: CC(C)C1CC([S])OC1=O + [H]; 88.4
C-C: [CH3] + C[CH]C1CC(S)OC1=O; 88.3
C-C: C[CH]C + O=C1[CH]CC(S)O1; 83.6
C-S: CC(C)C1C[CH]OC1=O + [SH]; 73.0

CN(C)N1CCN(N(C)C)CC1:

C-H: CN(C)N1[CH]CN(N(C)C)CC1 + [H]; 93.4
C-H: [CH2]N(C)N1CCN(N(C)C)CC1 + [H]; 92.7
C-N: [CH3] + C[N]N1CCN(N(C)C)CC1; 63.8
N-N: C[N]C + CN(C)N1CC[N]CC1; 58.1

CS(=O)(=O)Oc1ccc(CN)o1:

C-H: CS(=O)(=O)Oc1[c]cc(CN)o1 + [H]; 121.7
C-H: CS(=O)(=O)Oc1c[c]c(CN)o1 + [H]; 120.0
C-O: CS([O])(=O)=O + NCc1cc[c]o1; 105.5
C-C: CS(=O)(=O)Oc1cc[c]o1 + [CH2]N; 105.5
C-H: [CH2]S(=O)(=O)Oc1ccc(CN)o1 + [H]; 105.0
N-H: CS(=O)(=O)Oc1ccc(C[NH])o1 + [H]; 101.7
C-H: CS(=O)(=O)Oc1ccc([CH]N)o1 + [H]; 80.4
C-N: [CH2]c1ccc(OS(C)(=O)=O)o1 + [NH2]; 69.8
O-S: C[S](=O)=O + NCc1ccc([O])o1; 35.9